**Reaction thermochemistry, computed (isolated molecules, 298.15 K, ±4 kJ/mol)**

reaction: reaction enthalpy (kJ/mol), ΔG (kJ/mol), log10 K
- COP(OC)OCc1ccc(C)cc1 + chlorine (ClCl) ⇌ COP(OC)OCc1ccc(C)c(Cl)c1 + hydrogen chloride (Cl): -127.0, -121.7, 21.3
- COP(OC)OCc1ccc(C)cc1 + chlorine (ClCl) ⇌ COP(OC)OCc1ccc(CCl)cc1 + hydrogen chloride (Cl): -115.0, -109.5, 19.2
- COP(OC)OCc1ccc(C)cc1 + nitric acid (O[N+](=O)[O-]) ⇌ COP(OC)OCc1ccc(C)cc1[N+](=O)[O-] + water (O): -119.6, -111.9, 19.6
- COP(OC)OCc1ccc(C)cc1 + chlorine (ClCl) ⇌ COP(OC)OCc1ccc(C)cc1Cl + hydrogen chloride (Cl): -121.6, -119.9, 21.0